Oxime formation with NO by substituent, computed (gas phase, 298.15 K, ±3 kJ/mol):

substituent: molecule; product; reaction enthalpy (kJ/mol)
propynyl: CC#CCC(=O)CCC#N; CC#CCC(CCC#N)=NO + O; -44.8
methylsulfinyl: CS(=O)CC(=O)CCC#N; CS(=O)CC(CCC#N)=NO + O; -46.5
4-(trifluoromethyl)phenyl: N#CCCC(=O)Cc1ccc(C(F)(F)F)cc1; N#CCCC(Cc1ccc(C(F)(F)F)cc1)=NO + O; -49.7
methyl: CCC(=O)CCC#N; CCC(CCC#N)=NO + O; -40.4
4-fluorophenyl: N#CCCC(=O)Cc1ccc(F)cc1; N#CCCC(Cc1ccc(F)cc1)=NO + O; -48.5
H: CC(=O)CCC#N; CC(CCC#N)=NO + O; -44.8
trimethylsilyl: C[Si](C)(C)CC(=O)CCC#N; C[Si](C)(C)CC(CCC#N)=NO + O; -41.4